Enthalpies of isomers, computed (isolated molecules, 298.15 K, ±0.9 kJ/mol)

**C14H12ClN**

isomer	enthalpy above the lowest of these (kJ/mol)
N#Cc1ccc([C@@H]2C=C[C@@H](CCl)C=C2)cc1	2.0
N#Cc1ccc([C@@H]2C=C[C@H](CCl)C=C2)cc1	0.0

**C4H11BN2O2**

isomer	enthalpy above the lowest of these (kJ/mol)
CN(C)[C@H]1N[C@@H]1B(O)O	1.3
CN(C)[C@H]1N[C@H]1B(O)O	0.0